# Computed reaction energies (isolated molecules, 298.15 K, ±0.6 kcal/mol)

reaction: type | ΔH (kcal/mol)
- C1CC2SCCC2CO1 + chlorine (ClCl) = ClC1COCC2CCSC12 + hydrogen chloride (Cl): chlorination of a saturated carbon | -27.2
- C1CC2SCCC2CO1 + hydrogen peroxide (OO) = O=S1CCC2COCCC21 + water (O): oxidation of the sulfur atom with hydrogen peroxide | -51.3
- C1CC2SCCC2CO1 + chlorine (ClCl) = ClC12CCSC1CCOC2 + hydrogen chloride (Cl): chlorination of a saturated carbon | -32.4
- C1CC2SCCC2N1 + hydrogen peroxide (OO) = O=S1CCC2NCCC21 + water (O): oxidation of the sulfur atom with hydrogen peroxide | -53.0
- C1CC2SCCC2N1 + chlorine (ClCl) = ClC1CNC2CCSC12 + hydrogen chloride (Cl): chlorination of a saturated carbon | -29.5
- C1CC2SCCC2N1 + chlorine (ClCl) = ClC1CC2SCCC2N1 + hydrogen chloride (Cl): chlorination of a saturated carbon | -37.0
- C1CC2SCNC2CS1 + chlorine (ClCl) = ClC1CSCC2NCSC12 + hydrogen chloride (Cl): chlorination of a saturated carbon | -29.1
- C1CC2SCNC2CS1 + chlorine (ClCl) = ClC12CSCCC1SCN2 + hydrogen chloride (Cl): chlorination of a saturated carbon | -31.7
- C1CC2SCNC2CS1 + hydrogen peroxide (OO) = O=S1CCC2SCNC2C1 + water (O): oxidation of the sulfur atom with hydrogen peroxide | -53.0
- C1CC2SCNC2CS1 + hydrogen peroxide (OO) = O=S1CNC2CSCCC21 + water (O): oxidation of the sulfur atom with hydrogen peroxide | -49.2
- C1CC2SCOC2N1 + hydrogen peroxide (OO) = O=S1COC2NCCC21 + water (O): oxidation of the sulfur atom with hydrogen peroxide | -51.1
- C1CC2SCOC2N1 + chlorine (ClCl) = ClC1CNC2OCSC12 + hydrogen chloride (Cl): chlorination of a saturated carbon | -29.0
- C1CC2SCOC2N1 + chlorine (ClCl) = ClC12CCNC1OCS2 + hydrogen chloride (Cl): chlorination of a saturated carbon | -28.9
- C1CC2SCOCC2S1 + chlorine (ClCl) = ClC1OCSC2CCSC12 + hydrogen chloride (Cl): chlorination of a saturated carbon | -31.0
- C1CC2SCOCC2S1 + hydrogen peroxide (OO) = O=S1COCC2SCCC21 + water (O): oxidation of the sulfur atom with hydrogen peroxide | -48.7
- C1CC2SCOCC2S1 + chlorine (ClCl) = ClC1OCC2SCCC2S1 + hydrogen chloride (Cl): chlorination of a saturated carbon | -30.5
- C1CC2SCOCC2S1 + hydrogen peroxide (OO) = O=S1CCC2SCOCC21 + water (O): oxidation of the sulfur atom with hydrogen peroxide | -50.9
- C1CC2SCSCC2N1 + chlorine (ClCl) = ClC1SCSC2CCNC12 + hydrogen chloride (Cl): chlorination of a saturated carbon | -29.8
- C1CC2SCSCC2N1 + chlorine (ClCl) = ClC12CSCSC1CCN2 + hydrogen chloride (Cl): chlorination of a saturated carbon | -35.6
- C1CC2SCSCC2N1 + hydrogen peroxide (OO) = O=S1CSC2CCNC2C1 + water (O): oxidation of the sulfur atom with hydrogen peroxide | -51.1
- C1CC2SCSCC2N1 + hydrogen peroxide (OO) = O=S1CSCC2NCCC21 + water (O): oxidation of the sulfur atom with hydrogen peroxide | -52.2
- C1CCC2CC2C1 + chlorine (ClCl) = ClC1C2CCCCC12 + hydrogen chloride (Cl): chlorination of a saturated carbon | -29.2
- C1CCC2CC2C1 + hydrogen ([H][H]) = C1CCCCCC1: opening of the three-membered ring with hydrogen | -31.3
- C1CCC2CC2C1 + hydrogen ([H][H]) = methylcyclohexane (CC1CCCCC1): opening of the three-membered ring with hydrogen | -40.1
- C1CCC2CC2C1 + chlorine (ClCl) = ClC12CCCCC1C2 + hydrogen chloride (Cl): chlorination of a saturated carbon | -31.5